## Geometry of C1CC[C@@H]2CN[C@@H]3CCCC[C@@]23NC1, C12H22N2 (calculated, isolated molecules, Å, at the energy minimum)

36
C12H22N2
H -0.02 -1.75 -2.28
H -3.04 -0.51 -0.30
H -2.14 -2.74 -0.32
H 1.86 1.32 0.87
H -1.18 -0.64 1.22
H -0.59 3.98 0.54
H -0.02 -2.74 0.59
H 2.87 -0.80 1.41
H 1.52 0.23 3.02
C 0.34 1.10 -1.19
C 0.06 2.19 1.58
C 0.04 3.11 0.35
H 1.74 -2.06 1.92
C -1.82 -2.06 -1.12
H -0.39 -3.43 -1.93
H -2.49 -2.25 -1.97
C 0.26 0.18 0.04
N -1.13 -0.10 0.36
C 0.86 0.97 1.21
H -1.94 0.04 -1.54
C 0.54 -2.40 -0.29
H -1.50 2.17 -0.83
H 1.05 3.49 0.18
C -0.43 2.39 -0.92
C 1.20 -1.06 0.03
H 1.99 -0.88 -0.71
H 1.35 -3.13 -0.43
C -0.39 -2.43 -1.50
N 1.02 -0.09 2.20
H -0.32 3.06 -1.78
H 0.52 2.71 2.42
H -0.03 0.61 -2.09
C 1.81 -1.08 1.45
H 1.39 1.32 -1.37
H -0.95 1.90 1.86
C -2.02 -0.62 -0.67

Rotational constants (GHz): 1.051, 0.664, 0.503